# Conformers, computed (gas phase, atoms numbered as in the SMILES, hydrogens last, ±0.1 kcal/mol)

## ONc1ccnc2ccccc12

conformer: shape, energy above the lowest (kcal/mol)
- 1: H13-O1-N2-C3 -121°; O1-N2-C3-C4 17°, 0.00
- 2: H13-O1-N2-C3 54°; O1-N2-C3-C4 17°, 2.42
- 3: H13-O1-N2-C3 -131°; O1-N2-C3-C4 -119°, 3.02
- 4: H13-O1-N2-C3 118°; O1-N2-C3-C4 -120°, 4.77

## ONc1ccnc2n[nH]nc12

- 1: H12-O1-N2-C3 -121°; O1-N2-C3-C4 24°, 0.00
- 2: H12-O1-N2-C3 97°; O1-N2-C3-C4 139°, 2.30
- 3: H12-O1-N2-C3 -57°; O1-N2-C3-C4 -21°, 2.36

16
ONc1ccnc2n[nH]nc12 conformer 1, 0.00 kcal/mol
O -2.011 1.768 -1.499
N -1.644 1.188 -0.265
C -0.426 0.530 -0.324
C 0.582 0.782 -1.222
C 1.823 0.091 -1.120
N 2.145 -0.818 -0.224
C 1.144 -1.070 0.649
N 1.174 -1.962 1.660
N -0.028 -1.828 2.183
N -0.866 -0.954 1.651
C -0.122 -0.449 0.652
H -2.101 2.700 -1.287
H -2.395 0.580 0.035
H 0.439 1.497 -2.016
H 2.589 0.325 -1.849
H -0.304 -2.381 2.976

16
ONc1ccnc2n[nH]nc12 conformer 2, 2.30 kcal/mol
O -1.482 -2.177 -0.836
N -1.443 -1.521 0.425
C -0.771 -0.304 0.366
C -1.191 0.833 1.016
C -0.391 2.009 1.014
N 0.774 2.154 0.418
C 1.185 1.033 -0.216
N 2.352 0.885 -0.876
N 2.287 -0.371 -1.268
N 1.222 -1.088 -0.959
C 0.484 -0.191 -0.276
H -0.750 -2.798 -0.788
H -2.408 -1.413 0.703
H -2.138 0.849 1.536
H -0.767 2.879 1.538
H 3.038 -0.779 -1.797

16
ONc1ccnc2n[nH]nc12 conformer 3, 2.36 kcal/mol
O 0.253 -0.010 3.115
N 0.407 -0.720 1.920
C -0.087 -0.103 0.793
C -1.031 0.898 0.779
C -1.510 1.414 -0.459
N -1.139 1.039 -1.664
C -0.205 0.061 -1.642
N 0.378 -0.508 -2.718
N 1.205 -1.370 -2.161
N 1.253 -1.454 -0.843
C 0.341 -0.533 -0.487
H 0.689 0.843 2.985
H 1.344 -1.086 1.828
H -1.431 1.287 1.703
H -2.257 2.198 -0.419
H 1.791 -1.956 -2.731

## ONc1ccsc1OCF

- 1: H11-O1-N2-C3 -128°; O1-N2-C3-C4 60°; S6-C7-O8-C9 93°; C7-O8-C9-F10 77°, 0.00
- 2: H11-O1-N2-C3 128°; O1-N2-C3-C4 -59°; S6-C7-O8-C9 54°; C7-O8-C9-F10 -78°, 0.43
- 3: H11-O1-N2-C3 127°; O1-N2-C3-C4 -49°; S6-C7-O8-C9 -66°; C7-O8-C9-F10 77°, 0.54
- 4: H11-O1-N2-C3 -109°; O1-N2-C3-C4 -95°; S6-C7-O8-C9 -151°; C7-O8-C9-F10 -93°, 1.78
- 5: H11-O1-N2-C3 -113°; O1-N2-C3-C4 -98°; S6-C7-O8-C9 -99°; C7-O8-C9-F10 76°, 2.33

16
ONc1ccsc1OCF conformer 1, 0.00 kcal/mol
O 1.670 -2.148 0.559
N 0.495 -1.582 -0.050
C 0.635 -0.183 -0.104
C 1.686 0.480 -0.805
C 1.555 1.834 -0.782
S 0.159 2.345 0.076
C -0.251 0.707 0.432
O -1.333 0.415 1.221
C -2.515 0.187 0.531
F -2.500 -1.073 -0.021
H 1.933 -2.812 -0.082
H -0.272 -1.819 0.568
H 2.495 -0.042 -1.290
H 2.205 2.568 -1.228
H -3.319 0.226 1.259
H -2.643 0.897 -0.285

16
ONc1ccsc1OCF conformer 2, 0.43 kcal/mol
O 2.653 0.707 -0.601
N 1.693 0.839 0.463
C 0.393 0.766 -0.074
C -0.118 1.647 -1.070
C -1.434 1.420 -1.333
S -2.100 0.169 -0.363
C -0.560 -0.103 0.373
O -0.343 -1.009 1.377
C -0.753 -2.305 1.102
F -2.115 -2.409 1.246
H 3.214 1.475 -0.467
H 1.845 0.030 1.055
H 0.482 2.388 -1.571
H -2.058 1.918 -2.055
H -0.286 -2.947 1.842
H -0.512 -2.586 0.077

16
ONc1ccsc1OCF conformer 3, 0.54 kcal/mol
O -0.558 2.833 -0.605
N -0.300 1.483 -1.018
C 0.167 0.736 0.082
C 1.204 1.152 0.963
C 1.508 0.197 1.886
S 0.563 -1.223 1.710
C -0.273 -0.524 0.371
O -1.316 -1.136 -0.272
C -0.983 -2.296 -0.958
F -0.838 -3.339 -0.078
H -0.057 3.344 -1.245
H -1.203 1.117 -1.298
H 1.681 2.116 0.907
H 2.256 0.244 2.658
H -0.037 -2.182 -1.487
H -1.815 -2.523 -1.617

16
ONc1ccsc1OCF conformer 4, 1.78 kcal/mol
O -1.111 1.484 1.372
N -0.419 1.401 0.107
C 0.539 0.357 0.161
C 1.923 0.515 0.481
C 2.613 -0.656 0.462
S 1.602 -1.985 0.064
C 0.235 -0.955 -0.090
O -0.944 -1.566 -0.398
C -1.886 -0.838 -1.110
F -2.763 -0.222 -0.240
H -1.981 1.145 1.139
H 0.063 2.289 0.052
H 2.364 1.470 0.724
H 3.655 -0.821 0.675
H -2.465 -1.554 -1.684
H -1.424 -0.064 -1.714

## ONc1cn(C#Cc2ccccc2)cn1

- 1: H16-O1-N2-C3 125°; O1-N2-C3-C4 -24°, 0.00
- 2: H16-O1-N2-C3 -124°; O1-N2-C3-C4 24°, 0.17
- 3: H16-O1-N2-C3 -108°; O1-N2-C3-C4 -116°, 2.09

## ONc1cn(C(F)(F)F)nn1

- 1: H12-O1-N2-C3 -127°; O1-N2-C3-C4 28°; C4-N5-C6-F7 0°, 0.00
- 2: H12-O1-N2-C3 -111°; O1-N2-C3-C4 -117°; C4-N5-C6-F7 -143°, 2.41

14
ONc1cn(C(F)(F)F)nn1 conformer 1, 0.00 kcal/mol
O 0.565 1.955 -2.163
N -0.639 1.205 -2.031
C -0.495 0.300 -0.976
C 0.281 0.371 0.146
N -0.073 -0.762 0.822
C 0.406 -1.241 2.079
F 1.311 -0.387 2.537
F 0.964 -2.431 1.952
F -0.576 -1.335 2.956
N -0.996 -1.473 0.157
N -1.252 -0.829 -0.940
H 0.252 2.862 -2.141
H -0.761 0.693 -2.896
H 1.013 1.070 0.497

14
ONc1cn(C(F)(F)F)nn1 conformer 2, 2.41 kcal/mol
O -1.329 -2.917 -0.324
N -1.713 -1.688 0.306
C -0.816 -0.677 -0.063
C 0.051 0.059 0.696
N 0.551 0.962 -0.192
C 1.582 1.927 0.012
F 1.310 3.039 -0.634
F 2.756 1.475 -0.405
F 1.672 2.179 1.312
N 0.058 0.756 -1.432
N -0.783 -0.220 -1.349
H -2.038 -3.057 -0.956
H -1.632 -1.876 1.296
H 0.330 0.038 1.732

## ONc1cn[nH]n1

- 1: H8-O1-N2-C3 127°; O1-N2-C3-C4 -41°, 0.00
- 2: H8-O1-N2-C3 110°; O1-N2-C3-C4 132°, 1.90
- 3: H8-O1-N2-C3 55°; O1-N2-C3-C4 48°, 2.67

11
ONc1cn[nH]n1 conformer 1, 0.00 kcal/mol
O 0.516 -1.385 1.771
N 1.130 -0.914 0.570
C 0.261 -0.019 -0.065
C -1.128 -0.090 -0.235
N -1.503 0.943 -0.989
N -0.370 1.568 -1.241
N 0.729 1.048 -0.702
H 0.576 -2.339 1.677
H 1.964 -0.416 0.857
H -1.838 -0.797 0.150
H -0.337 2.402 -1.795

11
ONc1cn[nH]n1 conformer 2, 1.90 kcal/mol
O -0.929 -1.957 1.004
N -0.356 -0.697 1.358
C 0.016 0.015 0.209
C -0.241 1.354 -0.124
N 0.393 1.629 -1.264
N 0.978 0.487 -1.564
N 0.800 -0.520 -0.720
H -0.256 -2.581 1.284
H -1.097 -0.206 1.838
H -0.825 2.099 0.384
H 1.517 0.377 -2.403

11
ONc1cn[nH]n1 conformer 3, 2.67 kcal/mol
O -1.915 1.438 -0.102
N -0.897 0.970 -0.975
C -0.046 0.070 -0.332
C -0.370 -1.034 0.471
N 0.763 -1.652 0.798
N 1.691 -0.933 0.198
N 1.274 0.129 -0.483
H -1.466 1.800 0.674
H -0.373 1.766 -1.317
H -1.326 -1.387 0.808
H 2.665 -1.167 0.259